# Electron affinities of radicals (calculated, isolated molecules, 298.15 K, from a machine-learned potential, ±0.5 kcal/mol)

radical,anion,electron affinity (kcal/mol)
[C]#Cc1cccc(C=C)c1C,[C-]#Cc1cccc(C=C)c1C,74.2